**Conformers (calculated, gas phase, atoms numbered as in the SMILES, hydrogens last, ±0.1 kcal/mol)**

**Cc1nc(/N=C\c2ccc([N+](=O)[O-])nn2)cc(C(N)=O)n1**

conformer: shape | relative energy (kcal/mol)
1: N3-C4-N5-C6 62°; N5-C6-C7-C8 29°; C9-C10-N11-O12 9°; C16-C17-C18-N19 -177°; C17-C18-N19-H29 179° | 0.00
2: N3-C4-N5-C6 59°; N5-C6-C7-C8 30°; C9-C10-N11-O12 -3°; C16-C17-C18-N19 -179°; C17-C18-N19-H29 179° | 0.09
3: N3-C4-N5-C6 -100°; N5-C6-C7-C8 29°; C9-C10-N11-O12 10°; C16-C17-C18-N19 178°; C17-C18-N19-H29 -180° | 0.47
4: N3-C4-N5-C6 61°; N5-C6-C7-C8 -148°; C9-C10-N11-O12 -6°; C16-C17-C18-N19 179°; C17-C18-N19-H29 -179° | 0.89

**CC[C@@H](C#N)CCCO**

1: C1-C2-C3-C4 61°; C2-C3-C6-C7 -173°; C3-C6-C7-C8 -62°; C6-C7-C8-O9 67°; C7-C8-O9-H22 58° | 0.00
2: C1-C2-C3-C4 60°; C2-C3-C6-C7 178°; C3-C6-C7-C8 179°; C6-C7-C8-O9 -60°; C7-C8-O9-H22 -65° | 0.48
3: C1-C2-C3-C4 64°; C2-C3-C6-C7 -62°; C3-C6-C7-C8 -176°; C6-C7-C8-O9 -62°; C7-C8-O9-H22 -179° | 0.68
4: C1-C2-C3-C4 173°; C2-C3-C6-C7 -176°; C3-C6-C7-C8 -55°; C6-C7-C8-O9 -53°; C7-C8-O9-H22 -176° | 0.76
5: C1-C2-C3-C4 173°; C2-C3-C6-C7 -171°; C3-C6-C7-C8 -63°; C6-C7-C8-O9 66°; C7-C8-O9-H22 58° | 0.81

**COC[C@@H](c1ccccc1)c1ccc(C)cc1**

1: C1-O2-C3-C4 -177°; O2-C3-C4-C5 64°; C3-C4-C5-C6 -172°; C3-C4-C11-C12 -83° | 0.00
2: C1-O2-C3-C4 178°; O2-C3-C4-C5 170°; C3-C4-C5-C6 75°; C3-C4-C11-C12 177° | 0.08
3: C1-O2-C3-C4 175°; O2-C3-C4-C5 167°; C3-C4-C5-C6 25°; C3-C4-C11-C12 94° | 0.31
4: C1-O2-C3-C4 63°; O2-C3-C4-C5 54°; C3-C4-C5-C6 14°; C3-C4-C11-C12 92° | 0.49
5: C1-O2-C3-C4 -178°; O2-C3-C4-C5 -73°; C3-C4-C5-C6 25°; C3-C4-C11-C12 -86° | 0.76

**CC(=O)CCN(C=O)Cc1ccc(Cl)cc1**

1: C1-C2-C4-C5 159°; C2-C4-C5-N6 -62°; C4-C5-N6-C7 114°; C5-N6-C7-O8 -178°; C5-N6-C9-C10 87° | 0.00
2: C1-C2-C4-C5 -161°; C2-C4-C5-N6 82°; C4-C5-N6-C7 110°; C5-N6-C7-O8 -4°; C5-N6-C9-C10 85° | 0.92
3: C1-C2-C4-C5 162°; C2-C4-C5-N6 -72°; C4-C5-N6-C7 110°; C5-N6-C7-O8 173°; C5-N6-C9-C10 -75° | 2.07
4: C1-C2-C4-C5 166°; C2-C4-C5-N6 -79°; C4-C5-N6-C7 -101°; C5-N6-C7-O8 -173°; C5-N6-C9-C10 70° | 2.17
5: C1-C2-C4-C5 174°; C2-C4-C5-N6 177°; C4-C5-N6-C7 76°; C5-N6-C7-O8 0°; C5-N6-C9-C10 64° | 2.26

**CC(C)(C)C(=O)CCC(=O)CCl**

1: C1-C2-C5-O6 -21°; C2-C5-C7-C8 167°; C5-C7-C8-C9 -61°; C7-C8-C9-O10 -31°; C8-C9-C11-Cl12 46° | 0.00
2: C1-C2-C5-O6 102°; C2-C5-C7-C8 171°; C5-C7-C8-C9 65°; C7-C8-C9-O10 39°; C8-C9-C11-Cl12 -49° | 0.14
3: C1-C2-C5-O6 -22°; C2-C5-C7-C8 166°; C5-C7-C8-C9 -61°; C7-C8-C9-O10 -35°; C8-C9-C11-Cl12 171° | 1.03

**Cc1nnncc1S(=O)(=O)N[C@@H]1C[C@@H]2CCCC[C@@H]21**

1: C6-C7-S8-O9 -142°; C7-S8-N11-C12 -67°; S8-N11-C12-C13 -163° | 0.00
2: C6-C7-S8-O9 24°; C7-S8-N11-C12 -66°; S8-N11-C12-C13 -167° | 0.69
3: C6-C7-S8-O9 131°; C7-S8-N11-C12 91°; S8-N11-C12-C13 -58° | 1.47
4: C6-C7-S8-O9 -127°; C7-S8-N11-C12 127°; S8-N11-C12-C13 -177° | 1.58
5: C6-C7-S8-O9 -130°; C7-S8-N11-C12 -90°; S8-N11-C12-C13 -92° | 1.59